**Calculated reaction enthalpies from bond strengths (isolated molecules, 298.15 K, bond dissociation enthalpies in kJ/mol, ±2 kJ/mol)**

CSCNC(=O)NCC(F)(F)F + chloromethane, CCl -> CNC(=O)NCSC + FC(F)(F)CCl: ΔH 15.9 kJ/mol
  broken: N-C in CSCNC(=O)NCC(F)(F)F 387.2, C-Cl in chloromethane, CCl 349.7
  formed: N-C in CNC(=O)NCSC 375.5, C-Cl in FC(F)(F)CCl 345.5